**Computed electron affinities of radicals (isolated molecules, 298.15 K, machine-learned potential, ±2 kJ/mol)**

| radical | anion | electron affinity (kJ/mol) |
| --- | --- | --- |
| O=[N+]([O-])C[N]S(=O)(=O)C[N+](=O)[O-] | O=[N+]([O-])C[N-]S(=O)(=O)C[N+](=O)[O-] | 446.5 |